**Reaction energies (computed, isolated molecules, 298.15 K, from a machine-learned potential, ±3 kJ/mol)**

reaction	heat of reaction (kJ/mol)
CC(=O)Nc1nccc(C(=O)O)n1 → CC(=O)Nc1ncccn1 + carbon dioxide, O=C=O	-24
CC(=O)Nc1nccc(C(=O)O)n1 + chlorine, ClCl → CC(=O)Nc1ncc(Cl)c(C(=O)O)n1 + hydrogen chloride, Cl	-92
CC(=O)Nc1nccc(C(=O)O)n1 + methanol, CO → COC(=O)c1ccnc(NC(C)=O)n1 + water, O	-16
CC(=O)Nc1nccc(C(=O)O)n1 + nitric acid, O[N+](=O)[O-] → CC(=O)Nc1nc(C(=O)O)cc([N+](=O)[O-])n1 + water, O	-104
CC(=O)Nc1nccc(C(=O)O)n1 + water, O → acetic acid, CC(=O)O + Nc1nccc(C(=O)O)n1	-18
CC(=O)Nc1nccc(C(=O)O)n1 + chlorine, ClCl → CC(=O)Nc1nc(Cl)cc(C(=O)O)n1 + hydrogen chloride, Cl	-125
CC(=O)Nc1nccc(C(=O)O)n1 + chlorine, ClCl → O=C(CCl)Nc1nccc(C(=O)O)n1 + hydrogen chloride, Cl	-106
CC(=O)Nc1nccc(C(C)C)n1 + water, O → acetic acid, CC(=O)O + CC(C)c1ccnc(N)n1	-9
CC(=O)Nc1nccc(C(C)C)n1 + nitric acid, O[N+](=O)[O-] → CC(=O)Nc1ncc([N+](=O)[O-])c(C(C)C)n1 + water, O	-104
CC(=O)Nc1nccc(C(C)C)n1 + chlorine, ClCl → CC(=O)Nc1nc(Cl)cc(C(C)C)n1 + hydrogen chloride, Cl	-129
CC(=O)Nc1nccc(C(C)C)n1 + methane, C → ethane, CC + CC(C)c1ccnc(NC=O)n1	29
CC(=O)Nc1nccc(C(C)C)n1 + chlorine, ClCl → CC(=O)Nc1nccc(C(C)CCl)n1 + hydrogen chloride, Cl	-119
CC(=O)Nc1nccc(C(C)C)n1 + chlorine, ClCl → CC(C)c1ccnc(NC(=O)CCl)n1 + hydrogen chloride, Cl	-101
CC(=O)Nc1nccc(C(C)C)n1 + chlorine, ClCl → CC(=O)Nc1ncc(Cl)c(C(C)C)n1 + hydrogen chloride, Cl	-113
CC(=O)Nc1nccc(C(C)C)n1 + nitric acid, O[N+](=O)[O-] → CC(=O)Nc1nc(C(C)C)cc([N+](=O)[O-])n1 + water, O	-114
CC(=O)Nc1nccc(CN)n1 + water, O → acetic acid, CC(=O)O + NCc1ccnc(N)n1	-10
CC(=O)Nc1nccc(CN)n1 + nitric acid, O[N+](=O)[O-] → CC(=O)Nc1nc(CN)cc([N+](=O)[O-])n1 + water, O	-115
CC(=O)Nc1nccc(CN)n1 + chlorine, ClCl → CC(=O)Nc1nc(Cl)cc(CN)n1 + hydrogen chloride, Cl	-128
CC(=O)Nc1nccc(CN)n1 + chlorine, ClCl → NCc1ccnc(NC(=O)CCl)n1 + hydrogen chloride, Cl	-100
CC(=O)Nc1nccc(CN)n1 + chlorine, ClCl → CC(=O)Nc1nccc(C(N)Cl)n1 + hydrogen chloride, Cl	-140
CC(=O)Nc1nccc(CN)n1 + chlorine, ClCl → CC(=O)Nc1ncc(Cl)c(CN)n1 + hydrogen chloride, Cl	-113
CC(=O)Nc1nccc(CN)n1 + nitric acid, O[N+](=O)[O-] → CC(=O)Nc1ncc([N+](=O)[O-])c(CN)n1 + water, O	-103